Electron affinities of radicals, computed (gas phase, 298.15 K, from a machine-learned potential, ±0.6 kcal/mol)

| radical | anion | electron affinity (kcal/mol) |
| --- | --- | --- |
| [CH2]C(=O)COc1cncnc1OC(F)(F)F | [CH2-]C(=O)COc1cncnc1OC(F)(F)F | 59.7 |
| CC(=O)[CH]Oc1cncnc1OC(F)(F)F | CC(=O)[CH-]Oc1cncnc1OC(F)(F)F | 56.5 |
| [CH2]C(=O)COc1ncncc1CCO | [CH2-]C(=O)COc1ncncc1CCO | 64.2 |
| CC(=O)[CH]Oc1ncncc1CCO | CC(=O)[CH-]Oc1ncncc1CCO | 56.9 |
| CC(=O)COc1ncncc1CC[O] | CC(=O)COc1ncncc1CC[O-] | 58.4 |
| [CH2]C(=O)CP(C)C1CC(F)(NOC(N)=O)C1 | [CH2-]C(=O)CP(C)C1CC(F)(NOC(N)=O)C1 | 51.2 |
| CC(=O)[CH]P(C)C1CC(F)(NOC(N)=O)C1 | CC(=O)[CH-]P(C)C1CC(F)(NOC(N)=O)C1 | 63.1 |
| CC(=O)CP(C)C1CC(F)([N]OC(N)=O)C1 | CC(=O)CP(C)C1CC(F)([N-]OC(N)=O)C1 | 59.2 |
| CC(=O)CP(C)C1CC(F)(NOC([NH])=O)C1 | CC(=O)CP(C)C1CC(F)(NOC([NH-])=O)C1 | 78.5 |
| [CH2]C(=O)CP(C)OCCc1nnoc1C(N)=O | [CH2-]C(=O)CP(C)OCCc1nnoc1C(N)=O | 67.1 |
| CC(=O)[CH]P(C)OCCc1nnoc1C(N)=O | CC(=O)[CH-]P(C)OCCc1nnoc1C(N)=O | 68.1 |
| CC(=O)CP(C)OCCc1nnoc1C([NH])=O | CC(=O)CP(C)OCCc1nnoc1C([NH-])=O | 91.2 |